Relaxed molecules: calculated positions (Å); atoms in the order of the SMILES, hydrogens last

COc1ccc(-c2cnco2)cc1

Bonds of each atom but hydrogen, with their lengths:
C1: O2 1.414, H14 1.091, H15 1.085, H16 1.091
O2: C1 1.414, C3 1.357
C3: O2 1.357, C4 1.391, C13 1.397
C4: C3 1.391, C5 1.394, H17 1.079
C5: C4 1.394, C6 1.391, H18 1.081
C6: C5 1.391, C7 1.453, C12 1.401
C7: C6 1.453, C8 1.359, O11 1.370
C8: C7 1.359, N9 1.390, H19 1.074
N9: C8 1.390, C10 1.289
C10: N9 1.289, O11 1.352, H20 1.074
O11: C7 1.370, C10 1.352
C12: C6 1.401, C13 1.380, H21 1.082
C13: C3 1.397, C12 1.380, H22 1.081

Angles: C1–O2–C3 117°, O2–C3–C4 125°, O2–C3–C13 116°, C4–C3–C13 120°, C3–C4–C5 120°, C4–C5–C6 121°, C5–C6–C7 121°, C5–C6–C12 119°, C7–C6–C12 120°, C6–C7–C8 135°, C6–C7–O11 118°, C8–C7–O11 107°, C7–C8–N9 110°, C8–N9–C10 104°, N9–C10–O11 115°, C7–O11–C10 105°, C6–C12–C13 121°, C3–C13–C12 120°

atom x y z
C1 1.094 -1.489 3.680
O2 -0.134 -1.435 2.981
C3 -0.117 -0.855 1.754
C4 1.019 -0.332 1.144
C5 0.918 0.242 -0.122
C6 -0.301 0.303 -0.789
C7 -0.407 0.903 -2.108
C8 -1.420 1.107 -2.990
N9 -0.928 1.747 -4.122
C10 0.328 1.893 -3.874
O11 0.731 1.412 -2.677
C12 -1.435 -0.229 -0.162
C13 -1.346 -0.801 1.091
H14 1.491 -0.488 3.858
H15 0.876 -1.965 4.630
H16 1.831 -2.082 3.136
H17 1.980 -0.362 1.633
H18 1.803 0.649 -0.590
H19 -2.457 0.843 -2.900
H20 1.081 2.346 -4.492
H21 -2.394 -0.194 -0.661
H22 -2.217 -1.213 1.581

CP(C)[C@H](F)CCCl

Bonds of each atom but hydrogen, with their lengths:
C1: P2 1.834, H9 1.089, H10 1.089, H11 1.089
P2: C1 1.834, C3 1.835, C4 1.850
C3: P2 1.835, H12 1.088, H13 1.089, H14 1.089
C4: P2 1.850, F5 1.405, C6 1.514, H15 1.092
F5: C4 1.405
C6: C4 1.514, C7 1.515, H16 1.094, H17 1.091
C7: C6 1.515, Cl8 1.790, H18 1.085, H19 1.085
Cl8: C7 1.790

Angles: C1–P2–C3 99°, C1–P2–C4 98°, C3–P2–C4 100°, P2–C4–F5 112°, P2–C4–C6 113°, F5–C4–C6 108°, C4–C6–C7 113°, C6–C7–Cl8 111°

atom x y z
C1 -1.438 -1.997 0.950
P2 -1.469 -0.393 0.061
C3 -1.441 0.748 1.498
C4 0.314 -0.322 -0.429
F5 1.169 -0.513 0.670
C6 0.689 0.987 -1.091
C7 2.141 1.044 -1.520
Cl8 2.491 -0.160 -2.797
H9 -1.317 -2.809 0.234
H10 -2.392 -2.136 1.457
H11 -0.633 -2.037 1.682
H12 -1.358 1.780 1.162
H13 -0.621 0.521 2.178
H14 -2.386 0.650 2.031
H15 0.503 -1.153 -1.112
H16 0.518 1.808 -0.389
H17 0.038 1.143 -1.952
H18 2.386 2.014 -1.939
H19 2.807 0.822 -0.693